Conformers (computed, isolated molecules, atoms numbered as in the SMILES, hydrogens last, ±0.4 kJ/mol):

CO[C@@]1(O)C[C@H]2CCOCNC[C@@H]2C1

conformer  shape                              energy above the lowest (kJ/mol)
1          C1-O2-C3-O4 64°; O2-C3-O4-H18 63°  0.0
2          C1-O2-C3-O4 67°; O2-C3-O4-H18 57°  4.3
3          C1-O2-C3-O4 65°; O2-C3-O4-H18 59°  7.1

CO[C@@]1(O)CCC(C)(C)[C@@H]1COC=O

conformer  shape                                                                                                                               energy above the lowest (kJ/mol)
1          C1-O2-C3-O4 -60°; O2-C3-O4-H18 -53°; C7-C10-C11-O12 169°; C10-C11-O12-C13 96°; C11-O12-C13-O14 2°; hydrogen bond O4-H···O14 1.91 Å  0.0
2          C1-O2-C3-O4 -60°; O2-C3-O4-H18 -75°; C7-C10-C11-O12 -76°; C10-C11-O12-C13 172°; C11-O12-C13-O14 -1°                                 13.6
3          C1-O2-C3-O4 -65°; O2-C3-O4-H18 -53°; C7-C10-C11-O12 68°; C10-C11-O12-C13 -180°; C11-O12-C13-O14 0°                                  15.1
4          C1-O2-C3-O4 60°; O2-C3-O4-H18 60°; C7-C10-C11-O12 164°; C10-C11-O12-C13 177°; C11-O12-C13-O14 1°                                    16.8
5          C1-O2-C3-O4 170°; O2-C3-O4-H18 44°; C7-C10-C11-O12 66°; C10-C11-O12-C13 79°; C11-O12-C13-O14 0°                                     19.7